Tautomers (computed, isolated molecules, 298.15 K, ±2 kJ/mol)

| tautomer A | tautomer B | ΔH (A to B) (kJ/mol) | ΔG (A to B) (kJ/mol) |
| --- | --- | --- | --- |
| CP(C)c1ccc(CC(=O)O)s1 | CP(C)c1ccc(C=C(O)O)s1 | 80 | 81 |
| CS(=O)(=O)c1ccc(S)s1 | CS(=O)(=O)C1=CCC(=S)S1 | 45 | 47 |